A relaxed molecule, calculated positions (Å). Atoms in the order of the SMILES, hydrogens last

O=[N+]([O-])[C@@H](Cl)CCOc1ccccc1:

Positions:
O1 -2.256 -3.761 -1.948
N2 -1.117 -3.848 -1.519
O3 -0.315 -4.725 -1.779
C4 -0.659 -2.726 -0.618
Cl5 -0.171 -3.417 0.927
C6 0.473 -1.993 -1.307
C7 0.921 -0.782 -0.521
O8 -0.204 0.071 -0.404
C9 -0.038 1.235 0.290
C10 1.147 1.610 0.912
C11 1.201 2.824 1.599
C12 0.093 3.653 1.667
C13 -1.089 3.266 1.036
C14 -1.158 2.065 0.350
H15 -1.530 -2.105 -0.457
H16 0.116 -1.677 -2.288
H17 1.307 -2.681 -1.443
H18 1.280 -1.076 0.468
H19 1.730 -0.275 -1.052
H20 2.024 0.983 0.873
H21 2.124 3.112 2.082
H22 0.145 4.590 2.201
H23 -1.959 3.904 1.078
H24 -2.065 1.750 -0.146